Tautomeric equilibria, computed (gas phase, 298.15 K, machine-learned potential, ±0.5 kcal/mol)

tautomer A: tautomer B, ΔH (A to B) (kcal/mol), ΔG (A to B) (kcal/mol)
N=C(O)N(CCO)C(=O)O: NC(=O)N(CCO)C(=O)O, -14.4, -14.7